Geometry (computed, gas phase, Å, at the energy minimum):

48
C16H27ClN2OS
C -1.398 3.366 1.886
S 2.355 -0.717 -0.886
H -1.500 4.441 1.731
H 1.942 -3.017 -2.555
H 0.253 0.223 -1.489
C 0.189 -3.060 -0.351
H 0.721 -3.366 -3.768
H -2.678 0.524 4.041
N -1.016 1.841 3.849
H 0.754 3.517 1.774
H 4.020 0.289 -2.212
C -0.807 0.473 1.052
H -0.990 -3.700 -2.030
C -1.998 0.412 2.037
C 1.272 -0.664 -3.862
N 2.695 -0.611 -3.550
C -1.610 3.083 3.381
H -1.254 -1.521 -0.751
H -1.083 -0.222 3.871
H 0.686 1.241 2.385
C 0.318 1.460 1.388
Cl -0.042 3.447 -0.422
H 1.142 1.295 0.692
H -1.135 3.883 3.950
H -0.438 -3.581 0.373
H -2.177 2.907 1.283
C -1.710 0.599 3.523
H 3.201 -0.201 -4.324
H 0.387 -4.734 -1.695
C -0.049 2.937 1.323
H 0.834 0.345 -3.926
O 0.266 -1.462 1.941
H -2.473 -0.567 1.937
C 0.064 -3.693 -1.734
H -1.210 0.731 0.068
C -0.215 -1.593 -0.400
H -0.565 -1.384 -3.090
H 1.215 -3.139 0.011
H -2.690 3.147 3.583
C 0.615 -0.809 -1.429
H 1.153 -1.141 -4.835
H -0.889 1.889 4.849
C 0.878 -2.933 -2.778
H 2.469 1.148 -2.366
C 0.495 -1.457 -2.814
C -0.190 -0.916 0.959
C 2.949 0.159 -2.350
H -2.757 1.128 1.728

Structure: O=C([C@H]1CCNCC[C@H](Cl)C1)[C@@H]1CCC[C@@H]2CNCS[C@@H]21

48
C16H27ClN2OS
H -1.406 -1.950 3.272
C 3.221 2.917 -1.886
C -1.501 -1.509 -0.032
H -2.265 -0.891 -0.513
C 1.225 2.654 0.648
H 3.191 0.730 -0.157
C 2.620 3.280 0.617
H -3.469 -3.008 2.381
Cl 2.690 4.610 1.842
H 4.003 2.195 -1.642
H 1.459 0.719 1.533
H -1.368 -3.307 1.110
H -1.131 -3.626 -3.020
H -1.638 -4.789 -1.041
C -0.692 -0.619 0.906
C -2.185 -1.325 2.827
H -3.836 -1.553 1.467
H -0.931 0.439 2.779
N -2.314 -4.114 -1.376
H -2.327 0.509 1.712
N 2.043 2.187 -2.329
H -3.496 -4.321 0.315
C 2.172 0.470 -0.451
H -2.805 -0.956 3.645
H 0.981 0.423 -2.247
C -1.546 -0.153 2.097
H 0.610 3.089 -0.138
H 2.261 4.622 -0.994
H 0.745 2.922 1.589
H -2.398 -2.460 -2.610
C -1.651 -3.139 -2.198
S -0.394 -2.130 -1.335
H 3.953 4.440 -0.581
C -3.016 -3.518 -0.247
H 3.373 2.573 0.961
C 1.955 0.794 -1.930
C -3.015 -2.161 1.863
H 2.101 -0.617 -0.339
O -0.919 1.251 -0.553
C 3.023 3.887 -0.720
H 2.700 0.229 -2.496
H 3.608 3.511 -2.718
C -2.166 -2.673 0.703
H -3.816 -2.890 -0.653
H 0.166 -1.184 1.284
H 1.190 2.677 -2.107
C 1.199 1.124 0.550
C -0.201 0.643 0.214

Structure: O=C([C@H]1CCNCC[C@@H](Cl)C1)[C@H]1CCC[C@H]2CNCS[C@@H]21